# Geometry, calculated (isolated molecules, Å, at the energy minimum)

## C=C[C@H](CS[C@H]1C[C@@H]2NCOC[C@@H]2CN1)C(=O)c1csnn1, C14H20N4O2S2

Rotational constants (GHz): 0.325, 0.202, 0.154

42
C=C[C@H](CS[C@H]1C[C@@H]2NCOC[C@@H]2CN1)C(=O)c1csnn1
H -0.3880 1.9538 1.3921
C 2.5151 -0.9921 3.1799
C -1.6969 0.5001 -2.4534
H 2.3056 -1.7930 3.9002
C -0.4181 2.5731 0.5096
O -2.1356 0.2974 -0.1066
H 0.6129 -2.9424 -0.0580
H -0.9741 -0.4356 1.9810
C -3.4766 1.5766 -3.8432
H -0.8340 -1.9400 0.1341
C -0.9573 2.2356 -0.7083
C -1.6436 0.9536 -1.0039
S 0.4852 -1.3241 -2.4860
N 0.0322 -0.3894 2.0942
H 2.3613 0.4870 0.9150
S 0.3019 4.0781 0.3488
H -0.1265 0.7863 3.8092
C -3.1175 0.6897 -2.9178
H 0.1633 -0.9456 4.1399
O 1.7727 0.1636 3.5436
C 0.2541 -1.9491 0.2155
H -1.5700 -1.3301 -3.5643
C 0.6577 -1.6355 1.6492
N -0.1290 4.2173 -1.2829
H -3.8596 0.0613 -2.4371
C 2.1765 -1.4722 1.7740
H 3.8064 -0.5239 0.7482
C 0.3966 -0.1036 3.4647
H 2.7228 -0.3926 -1.3273
H 2.6341 -2.4539 1.6246
N 2.3126 -0.9945 -0.6228
H 0.3525 -2.4729 2.2972
C 0.8632 -0.9488 -0.7505
H -2.7472 2.2255 -4.3085
C -1.2874 -0.9724 -2.5745
H -1.0360 1.1230 -3.0532
C 2.7168 -0.5300 0.7070
H 0.4862 0.0527 -0.5243
H -1.8284 -1.5690 -1.8407
N -0.7609 3.1755 -1.6818
H 3.5654 -0.7185 3.2643
H -4.5079 1.6790 -4.1471

## CS(=O)(=O)c1ccc(N)cc1, C7H9NO2S

Rotational constants (GHz): 2.549, 0.567, 0.518

20
CS(=O)(=O)c1ccc(N)cc1
N -3.1722 -0.7142 -1.4700
H 3.7683 -0.3824 1.6329
O 2.7180 1.6792 -0.0045
H 2.2189 -1.2493 1.8414
C -1.9832 -0.2851 -0.9037
H -3.9920 -0.5964 -0.9008
C -1.8521 -0.1995 0.4872
H -2.7020 -0.4232 1.1181
H -0.9797 -0.0392 -2.7894
C 0.4412 0.4688 0.2391
S 1.9733 0.9239 0.9607
C 0.3230 0.3942 -1.1460
H 1.1694 0.6512 -1.7670
H -0.5477 0.2683 2.1284
H -3.3215 -0.4419 -2.4259
C -0.6477 0.1769 1.0562
C -0.8824 0.0180 -1.7134
H 2.9472 -1.0878 0.2102
C 2.8080 -0.6200 1.1805
O 1.7134 1.4584 2.2660

## C[S@](=O)[C@@H](CO)CB(O)O, C4H11BO4S

Rotational constants (GHz): 1.777, 0.800, 0.723

21
C[S@](=O)[C@@H](CO)CB(O)O
H -0.2743 1.8428 -1.3059
H 0.8429 0.7896 2.0525
H 2.8816 -2.2328 -0.2117
C -1.6346 -0.5370 -0.4825
S 0.8264 -1.2477 0.3969
H 2.5860 -0.7275 -1.1235
H -1.4435 3.1705 1.7344
O 0.0681 -2.5030 0.6487
C -0.1696 -0.2131 -0.7435
H 1.2579 1.3951 -0.5946
B -0.2987 1.8662 0.8913
C 2.1412 -1.6496 -0.7523
C 0.1745 1.2578 -0.5014
O 0.2515 1.5428 2.0988
O -1.9764 -0.3256 0.8748
H -1.7079 -1.1186 1.3508
O -1.2230 2.8627 0.8525
H -2.2473 0.1418 -1.0758
H 0.0818 -0.5182 -1.7625
H -1.8501 -1.5614 -0.7833
H 1.7135 -2.2350 -1.5640

## OC/C=C/C=N\B(O)O, C4H8BNO3

Rotational constants (GHz): 3.841, 0.586, 0.561

17
OC/C=C/C=N\B(O)O
O -1.3052 1.7653 3.0245
C 0.1894 0.1838 0.2718
H -1.7559 2.1756 2.2834
H -1.3963 -1.3954 -3.2982
C -0.7371 0.5464 2.5678
O 0.7228 -2.3403 -2.7170
N 1.2238 -0.0827 -1.9208
C 1.1774 0.4576 -0.7739
C 0.2505 0.7751 1.4707
H -0.2420 0.1163 3.4374
B 0.3160 -1.0563 -2.4741
H 1.0455 1.4840 1.6797
O -0.9447 -0.6863 -2.8369
H 1.6399 -2.4776 -2.4790
H -1.5091 -0.1539 2.2385
H -0.6076 -0.5147 0.0389
H 1.9324 1.2032 -0.5128